Distorted molecules: computed positions (Å), relaxed positions (Å), forces (kcal/mol/Å, ±0.2) and work on the way back, half of force times distance (kcal/mol); atoms in the order of the SMILES, hydrogens last

C=CC[C@@H](C=C)N/C=C\NC(C)=O

atom,x (Å),y (Å),z (Å),x0 (Å),y0 (Å),z0 (Å),Fx (kcal/mol/Å),Fy (kcal/mol/Å),Fz (kcal/mol/Å),work (kcal/mol)
C1,-1.323,-2.469,-0.948,-1.380,-2.577,-0.926,-25.5,-31.8,52.9,3.0
C2,-0.003,-2.439,-1.214,-0.111,-2.345,-1.258,-90.3,67.3,-122.9,10.7
C3,1.109,-2.570,-0.357,1.037,-2.476,-0.306,-166.4,160.6,172.2,17.9
C4,1.684,-1.178,0.168,1.692,-1.122,0.016,-4.7,27.2,-148.8,12.1
C5,2.266,-0.555,-1.266,2.345,-0.533,-1.209,40.5,-10.0,35.6,2.5
C6,1.980,0.588,-1.896,1.965,0.594,-1.809,-195.9,-44.7,204.2,10.2
N7,0.669,-0.133,0.598,0.711,-0.262,0.648,175.7,-207.4,-0.9,17.0
C8,1.107,0.903,1.127,1.169,0.845,1.320,15.9,118.8,153.5,11.9
C9,0.166,1.695,1.847,0.448,1.874,1.796,358.7,51.2,50.2,53.9
N10,-1.009,2.029,1.843,-0.951,2.032,1.654,-167.3,-51.9,-253.4,19.0
C11,-1.763,1.864,0.544,-1.675,1.832,0.525,75.8,-45.3,-18.6,4.2
C12,-3.131,2.217,0.764,-3.156,2.095,0.647,-27.9,-148.2,-116.1,16.2
O13,-1.316,1.353,-0.620,-1.180,1.460,-0.531,-30.4,61.4,137.7,7.3
H14,-2.111,-2.187,-1.738,-2.180,-2.453,-1.641,30.7,-13.7,38.1,2.6
H15,-1.647,-2.905,0.166,-1.647,-2.896,0.074,10.4,29.6,-70.6,3.4
H16,0.029,-1.891,-2.385,0.122,-2.013,-2.263,23.7,-41.3,77.3,8.3
H17,0.831,-2.854,0.656,0.691,-2.921,0.627,-10.1,-37.7,-6.2,2.1
H18,1.783,-3.012,-0.753,1.801,-3.131,-0.732,200.9,-132.5,-99.0,8.7
H19,2.614,-1.574,0.685,2.473,-1.316,0.757,-32.8,40.1,17.1,8.1
H20,3.182,-1.057,-1.665,3.173,-1.106,-1.614,-16.8,-1.1,11.8,0.4
H21,0.963,1.188,-1.487,1.137,1.184,-1.437,70.2,-30.6,-32.0,5.4
H22,2.503,0.893,-2.590,2.476,0.944,-2.694,108.8,70.0,-161.2,8.7
H23,-0.148,0.010,0.281,-0.106,-0.077,0.074,-174.8,-10.9,-91.9,6.3
H24,2.175,0.835,1.519,2.234,0.865,1.519,-35.7,22.3,-18.1,-0.7
H25,0.878,2.639,2.287,0.942,2.648,2.361,-34.6,-52.5,-12.9,-1.8
H26,-1.501,2.359,2.528,-1.448,2.395,2.448,-72.6,55.5,110.4,-5.3
H27,-3.407,2.787,-0.020,-3.427,2.875,-0.061,-26.1,57.6,-53.3,3.9
H28,-3.751,1.129,0.311,-3.690,1.190,0.367,33.6,67.1,42.0,4.2
H29,-3.474,2.501,1.634,-3.460,2.395,1.648,-33.0,30.6,102.8,-1.1

Sum of the work: 239.1 kcal/mol. Energy above the relaxed shape: 244.5 kcal/mol

COCO/C=C/[SiH3]

atom,x (Å),y (Å),z (Å),x0 (Å),y0 (Å),z0 (Å),Fx (kcal/mol/Å),Fy (kcal/mol/Å),Fz (kcal/mol/Å),work (kcal/mol)
C1,1.676,-1.911,-0.985,1.719,-1.888,-0.926,46.3,72.7,149.4,6.2
O2,0.366,-1.802,-0.366,0.425,-1.802,-0.350,28.8,-6.3,-1.3,0.8
C3,0.420,-1.409,0.983,0.453,-1.392,0.973,52.0,-19.9,-10.6,0.7
O4,0.932,-0.145,1.166,0.933,-0.074,1.147,-15.9,74.8,-1.2,2.7
C5,0.102,0.969,0.794,0.129,0.935,0.717,-11.1,-79.9,-34.8,2.5
C6,-1.029,0.828,0.034,-1.026,0.849,0.045,20.2,9.2,25.4,0.3
Si7,-1.938,2.330,-0.449,-1.940,2.383,-0.408,-5.1,39.7,50.7,2.1
H8,1.569,-2.248,-1.888,1.587,-2.273,-1.931,-19.3,-44.0,-116.5,2.9
H9,2.234,-0.874,-1.007,2.196,-0.909,-0.968,-28.8,-42.4,0.3,1.3
H10,2.369,-2.597,-0.381,2.350,-2.572,-0.353,-25.4,17.5,-16.6,0.2
H11,-0.558,-1.469,1.333,-0.568,-1.467,1.344,-40.2,-5.9,15.7,0.3
H12,1.148,-2.001,1.618,1.136,-2.005,1.563,-21.5,-0.1,-21.4,0.7
H13,0.569,1.890,1.031,0.563,1.886,1.001,6.0,13.0,8.0,-0.2
H14,-1.458,-0.125,-0.264,-1.392,-0.124,-0.257,12.0,-1.6,4.3,0.4
H15,-3.340,2.450,0.134,-3.300,2.400,0.170,15.9,-5.5,-4.2,0.4
H16,-2.094,2.520,-1.822,-2.082,2.511,-1.873,-2.7,-0.8,-41.6,1.0
H17,-1.148,3.566,0.047,-1.184,3.544,0.106,-11.2,-20.3,-5.5,0.3

Sum of the work: 22.7 kcal/mol. Energy above the relaxed shape: 22.3 kcal/mol